Electron affinities of radicals (calculated, gas phase, 298.15 K, machine-learned potential, ±3 kJ/mol)

| radical | anion | electron affinity (kJ/mol) |
| --- | --- | --- |
| O=C[CH]C(Cc1ccco1)c1cccs1 | O=C[CH-]C(Cc1ccco1)c1cccs1 | 216.6 |